## Calculated geometry (isolated molecules, Å, at the energy minimum)

### N[C@H]1NCCCC[C@H]1[C@H](O)c1cnccn1, C11H18N4O

Rotational constants (GHz): 1.041, 0.325, 0.296

34
N[C@H]1NCCCC[C@H]1[C@H](O)c1cnccn1
C 0.779 0.562 1.146
H -2.027 -1.640 -1.849
H -1.365 2.102 -1.039
H 0.028 -0.960 -3.089
C 1.574 -2.646 2.686
H 0.037 3.830 -0.562
H -1.228 1.810 -3.185
C -0.836 -0.295 -3.004
H -1.470 -0.493 -3.872
C -1.585 -0.650 -1.722
H -1.308 0.856 0.880
O 1.963 0.528 0.372
H -2.423 0.037 -1.567
H 2.402 -0.307 0.589
H 2.328 -3.409 2.550
H -1.008 0.009 3.193
N 0.408 1.649 -1.947
C 0.587 -2.775 3.648
N 0.124 3.017 0.036
N 1.640 -1.575 1.889
H 0.286 -1.099 -0.784
C -0.681 -0.684 -0.487
H 1.123 2.910 0.186
H -1.099 -1.384 0.240
C -0.360 1.153 -3.077
C 0.715 -0.637 2.060
C -0.348 1.864 -0.721
C -0.451 0.649 0.230
H 0.796 1.458 1.771
C -0.269 -0.769 3.046
H 0.240 1.284 -3.979
H 0.541 -3.647 4.286
H 1.229 1.086 -1.762
N -0.342 -1.830 3.840

### N[C@H]1NCCCC[C@H]1[C@@H](O)c1cnccn1, C11H18N4O

Rotational constants (GHz): 1.007, 0.327, 0.314

34
N[C@H]1NCCCC[C@H]1[C@@H](O)c1cnccn1
N -0.159 -2.159 -0.493
N -0.715 -0.401 -2.056
C -2.307 1.357 2.820
H -0.378 -2.439 0.454
C 2.898 -0.779 -0.213
H -2.236 1.002 3.840
H 0.091 -0.636 -2.623
H 3.104 -2.890 0.111
C -0.041 1.680 -0.021
H 0.696 2.319 0.472
C -3.504 1.853 2.319
C 0.546 0.257 -0.050
C 1.907 0.255 -0.754
H -2.557 2.624 -0.682
N -3.610 2.305 1.070
H -1.410 -0.597 -0.136
H 0.682 -0.025 0.997
H 1.410 -2.326 -1.857
C -2.501 2.251 0.330
C -1.299 1.743 0.823
H 1.896 -2.151 1.129
C 1.187 -2.618 -0.827
O -0.244 2.217 -1.307
H -1.472 -0.984 -2.392
H -4.392 1.888 2.936
H 1.775 0.115 -1.828
H 2.353 1.247 -0.660
H 1.150 -3.707 -0.827
N -1.201 1.295 2.078
H -0.578 1.481 -1.851
C -0.461 -0.743 -0.655
C 2.301 -2.151 0.114
H 3.697 -0.901 -0.947
H 3.371 -0.383 0.687

### N[C@H]1NCCCC[C@@H]1[C@H](O)c1cnccn1, C11H18N4O

Rotational constants (GHz): 0.967, 0.336, 0.284

34
N[C@H]1NCCCC[C@@H]1[C@H](O)c1cnccn1
C 0.384 -0.412 -2.993
H -2.376 0.494 1.039
C -1.636 -0.305 1.135
N 1.327 -0.328 -3.928
C -0.062 -1.130 2.871
H 1.064 1.431 -0.113
C -1.084 0.540 -1.172
H -1.981 -0.447 3.120
C 1.662 0.169 1.502
C -0.495 -0.023 0.140
N -2.317 -1.536 0.700
H -0.238 -1.527 3.870
H 2.015 -0.673 0.898
N -1.192 -0.276 2.514
H -0.026 -0.984 -0.111
H -1.469 1.545 -0.961
H 0.110 1.670 1.333
C 1.235 -0.335 2.875
C -0.026 0.691 -2.238
C 1.852 0.886 -4.119
N 0.502 1.898 -2.437
C 1.440 1.986 -3.384
H -0.079 -1.376 -2.838
H 2.617 0.978 -4.878
H 1.869 2.964 -3.559
H 0.030 -1.999 2.205
H 2.520 0.832 1.630
O -2.107 -0.275 -1.709
C 0.581 0.907 0.711
H 1.091 0.515 3.544
H -1.701 -2.335 0.794
H -2.411 -0.875 -1.005
H -3.134 -1.713 1.270
H 2.034 -0.950 3.296

### C[Si](C)(C)/C(O)=C/C(=O)C[SiH3], C7H16O2Si2

Rotational constants (GHz): 1.409, 0.380, 0.345

27
C[Si](C)(C)/C(O)=C/C(=O)C[SiH3]
H 4.053 -0.424 0.412
H -0.939 -0.439 -0.906
H 3.087 0.234 1.737
C -2.191 0.354 0.707
C -0.943 0.157 -0.005
H -0.645 1.480 1.906
H 2.558 2.815 0.052
H -4.299 0.217 0.547
H 0.987 -0.084 -2.641
H 3.531 2.145 -1.261
H -3.498 -2.161 2.227
H -4.785 -2.696 0.258
H -2.387 -2.870 0.212
H 1.875 2.673 -1.569
O 0.278 1.444 1.551
H 1.263 -1.543 -1.682
H 2.620 -0.714 -2.440
C 0.227 0.698 0.440
H -3.427 -0.313 -0.912
C 3.041 -0.342 0.813
O -2.247 1.024 1.747
C 2.526 2.189 -0.840
C -3.423 -0.316 0.179
Si -3.527 -2.107 0.755
C 1.666 -0.561 -1.933
H 2.692 -1.346 1.058
Si 1.907 0.486 -0.410

### Cc1ccc([C@H](N)C(=O)NCC(F)F)cc1, C11H14F2N2O

Rotational constants (GHz): 0.742, 0.312, 0.260

30
Cc1ccc([C@H](N)C(=O)NCC(F)F)cc1
C -2.909 0.399 0.283
C -3.994 -1.871 0.431
H -1.919 2.295 0.112
H 0.281 -1.104 -1.267
H -4.553 -1.472 1.276
F 3.817 -1.222 2.655
H -3.799 0.826 0.727
N 1.047 1.230 -2.264
H -4.685 -1.963 -0.408
F 2.774 -1.962 0.879
C -1.676 -1.500 -0.487
H 0.120 2.641 -0.931
C 0.467 1.606 -0.974
C 3.475 0.279 0.890
O 1.341 2.022 1.225
H 1.966 -0.664 2.155
C -0.615 -0.674 -0.840
H 3.637 1.118 1.563
H 4.423 -0.024 0.449
N 2.551 0.673 -0.140
H -3.652 -2.871 0.688
H -1.594 -2.568 -0.644
C 2.927 -0.878 1.691
C 1.498 1.473 0.148
H 0.307 1.068 -2.935
H 2.533 0.209 -1.034
C -2.840 -0.978 0.076
C -1.852 1.230 -0.068
H 1.623 1.980 -2.624
C -0.697 0.703 -0.636